Bond lengths and angles of C[Si](C)(C)C[Si](C)(C)[C@@H]1NC[C@]2(C(N)=O)CCCCS[C@H]12 (calculated, gas phase, atoms numbered as in the SMILES, hydrogens last)

| bond | length (Å) |
| --- | --- |
| C1-Si2 | 1.869 |
| Si2-C3 | 1.869 |
| Si2-C4 | 1.873 |
| Si2-C5 | 1.875 |
| C5-Si6 | 1.870 |
| Si6-C7 | 1.868 |
| Si6-C8 | 1.870 |
| Si6-C9 | 1.897 |
| C9-N10 | 1.472 |
| N10-C11 | 1.465 |
| C11-C12 | 1.569 |
| C12-C13 | 1.535 |
| C13-N14 | 1.363 |
| C13=O15 | 1.217 |
| C12-C16 | 1.534 |
| C16-C17 | 1.535 |
| C17-C18 | 1.526 |
| C18-C19 | 1.520 |
| C19-S20 | 1.810 |
| S20-C21 | 1.815 |
| C21-C9 | 1.537 |
| C21-C12 | 1.549 |

| angle | value (degrees) |
| --- | --- |
| C1-Si2-C3 | 109.3 |
| C1-Si2-C4 | 108.5 |
| C1-Si2-C5 | 112.0 |
| C3-Si2-C4 | 108.6 |
| C3-Si2-C5 | 110.4 |
| C4-Si2-C5 | 107.9 |
| Si2-C5-Si6 | 122.5 |
| C5-Si6-C7 | 108.6 |
| C5-Si6-C8 | 109.8 |
| C5-Si6-C9 | 108.2 |
| C7-Si6-C8 | 110.6 |
| C7-Si6-C9 | 108.5 |
| C8-Si6-C9 | 111.1 |
| Si6-C9-N10 | 113.7 |